## Bonds broken and formed, computed (gas phase, 298.15 K, bond dissociation enthalpies in kJ/mol, from a machine-learned potential, ±2 kJ/mol)

CN(C)CNC(=O)OCC=O + C -> CN(C)C + CNC(=O)OCC=O: ΔH 34.1 kJ/mol
  broken: N-C in CN(C)CNC(=O)OCC=O 321.3, C-H in C 438.0
  formed: N-C in CN(C)C 329.9, C-H in CNC(=O)OCC=O 395.3

N#CCOC(=O)C=Cc1ccco1 + O -> O=C(O)C=Cc1ccco1 + N#CCO: ΔH 11.2 kJ/mol
  broken: C-O in N#CCOC(=O)C=Cc1ccco1 418.9, O-H in O 496.4
  formed: C-O in O=C(O)C=Cc1ccco1 455.1, O-H in N#CCO 449.0

CC(C)(C)COC(=O)CP(=O)(O)O + Cl -> CCl + CC(C)COC(=O)CP(=O)(O)O: ΔH 42.4 kJ/mol
  broken: C-C in CC(C)(C)COC(=O)CP(=O)(O)O 365.2, Cl-H in Cl 431.1
  formed: C-Cl in CCl 349.7, C-H in CC(C)COC(=O)CP(=O)(O)O 404.2